## Computed interaction energies (isolated molecules, molecules kept rigid in the shapes that they have in contact, zero with the same shapes far apart, from a machine-learned potential, ±0.4 kJ/mol)

### c1ccoc1 (furan) and c1ccc2ccccc2c1 (naphthalene), C···C

distance (Å)	interaction energy (kJ/mol)
3.17	-7.6
3.37	-14.9
3.57	-16.5
3.77	-15.6
3.97	-13.8
4.27	-10.6
4.57	-8.0
5.07	-4.9
5.57	-3.0
6.57	-1.3
7.57	-0.7
9.57	-0.2

### C=CC(=O)CC and ClC(Cl)Cl (chloroform), C···Cl

distance (Å)	interaction energy (kJ/mol)
3.04	-10.9
3.24	-22.2
3.44	-24.7
3.64	-23.3
3.84	-20.4
4.14	-15.7
4.44	-11.8
4.94	-7.2
5.44	-4.6
6.44	-2.1
7.44	-1.1
9.44	-0.4

### C[C@@H]([SiH3])C#N and c1ccncc1 (pyridine), Si···N

distance (Å)	interaction energy (kJ/mol)
2.73	-19.5
2.93	-26.7
3.13	-28.5
3.33	-27.4
3.53	-24.8
3.83	-20.2
4.13	-15.9
4.63	-10.5
5.13	-6.9
6.13	-3.2
7.13	-1.6
9.13	-0.6

### N (ammonia) and FC(F)F (fluoroform), N···H

distance (Å)	interaction energy (kJ/mol)
1.91	-9.5
2.11	-16.8
2.31	-18.5
2.51	-17.6
2.71	-15.7
3.01	-12.5
3.31	-9.8
3.81	-6.5
4.31	-4.4
5.31	-2.2
6.31	-1.2
8.31	-0.5

### FC(F)CC=S and COC=O (methyl formate), C···O

distance (Å)	interaction energy (kJ/mol)
2.62	-9.6
2.82	-16.3
3.02	-17.8
3.22	-16.9
3.42	-15.0
3.72	-11.9
4.02	-9.2
4.52	-5.9
5.02	-3.8
6.02	-1.7
7.02	-0.9
9.02	-0.3

### OC/C=C/[SiH3] and C#C (acetylene), H···C

distance (Å)	interaction energy (kJ/mol)
2.03	-9.1
2.23	-15.7
2.43	-17.3
2.63	-16.4
2.83	-14.6
3.13	-11.4
3.43	-8.6
3.93	-5.3
4.43	-3.4
5.43	-1.4
6.43	-0.7
8.43	-0.2